**Calculated conformers (isolated molecules, atoms numbered as in the SMILES, hydrogens last, from a machine-learned potential, ±0.004 eV)**

CCN1CC[C@@H]2[C@H](C(=O)OC)CC[C@@]21[C@@](C)(c1cnsn1)N(C)C

conformer: shape | ΔE (eV)
- 1: C1-C2-N3-C4 -64°; C6-C7-C8-O9 81°; C7-C8-O10-C11 177°; C13-C14-C15-C16 53°; C14-C15-C17-C18 75° | 0.000
- 2: C1-C2-N3-C4 -66°; C6-C7-C8-O9 -100°; C7-C8-O10-C11 -177°; C13-C14-C15-C16 -74°; C14-C15-C17-C18 72° | 0.025
- 3: C1-C2-N3-C4 -66°; C6-C7-C8-O9 83°; C7-C8-O10-C11 177°; C13-C14-C15-C16 -74°; C14-C15-C17-C18 -124° | 0.087
- 4: C1-C2-N3-C4 73°; C6-C7-C8-O9 65°; C7-C8-O10-C11 179°; C13-C14-C15-C16 169°; C14-C15-C17-C18 75° | 0.212
- 5: C1-C2-N3-C4 55°; C6-C7-C8-O9 30°; C7-C8-O10-C11 -177°; C13-C14-C15-C16 -178°; C14-C15-C17-C18 37° | 0.288

CCN1CC[C@@H]2[C@H](C(=O)OC)CC[C@@]21[C@](C)(c1cnsn1)N(C)C

- 1: C1-C2-N3-C4 -66°; C6-C7-C8-O9 -103°; C7-C8-O10-C11 -178°; C13-C14-C15-C16 -39°; C14-C15-C17-C18 -80° | 0.000
- 2: C1-C2-N3-C4 -65°; C6-C7-C8-O9 80°; C7-C8-O10-C11 177°; C13-C14-C15-C16 171°; C14-C15-C17-C18 -169° | 0.030
- 3: C1-C2-N3-C4 -62°; C6-C7-C8-O9 -95°; C7-C8-O10-C11 -177°; C13-C14-C15-C16 49°; C14-C15-C17-C18 -69° | 0.099
- 4: C1-C2-N3-C4 -83°; C6-C7-C8-O9 37°; C7-C8-O10-C11 -177°; C13-C14-C15-C16 71°; C14-C15-C17-C18 -96° | 0.105
- 5: C1-C2-N3-C4 -66°; C6-C7-C8-O9 59°; C7-C8-O10-C11 180°; C13-C14-C15-C16 64°; C14-C15-C17-C18 -165° | 0.186

C[C@@]1(NO)CC[C@H](C#N)[C@@H](NN)C1

- 1: C1-C2-N3-O4 54°; C2-N3-O4-H18 127°; C7-C10-N11-N12 -86°; C10-N11-N12-H26 86°; C1 on C2 equatorial; N3 on C2 axial; C8 on C7 equatorial; N11 on C10 equatorial | 0.000
- 2: C1-C2-N3-O4 -73°; C2-N3-O4-H18 124°; C7-C10-N11-N12 -87°; C10-N11-N12-H26 -32°; C1 on C2 equatorial; N3 on C2 axial; C8 on C7 equatorial; N11 on C10 equatorial | 0.032
- 3: C1-C2-N3-O4 54°; C2-N3-O4-H18 128°; C7-C10-N11-N12 57°; C10-N11-N12-H26 83°; C1 on C2 equatorial; N3 on C2 axial; C8 on C7 equatorial; N11 on C10 equatorial | 0.048
- 4: C1-C2-N3-O4 -71°; C2-N3-O4-H18 124°; C7-C10-N11-N12 58°; C10-N11-N12-H26 -37°; C1 on C2 equatorial; N3 on C2 axial; C8 on C7 equatorial; N11 on C10 equatorial | 0.115
- 5: C1-C2-N3-O4 -171°; C2-N3-O4-H18 -130°; C7-C10-N11-N12 -168°; C10-N11-N12-H26 -86°; C1 on C2 equatorial; N3 on C2 axial; C8 on C7 equatorial; N11 on C10 equatorial | 0.121

C[C@@]1(NO)CC[C@H](C#N)[C@H](NN)C1

- 1: C1-C2-N3-O4 -69°; C2-N3-O4-H18 125°; C7-C10-N11-N12 53°; C10-N11-N12-H26 -96°; C1 on C2 axial; N3 on C2 equatorial; C8 on C7 axial; N11 on C10 equatorial | 0.000
- 2: C1-C2-N3-O4 172°; C2-N3-O4-H18 123°; C7-C10-N11-N12 70°; C10-N11-N12-H26 -150°; C1 on C2 axial; N3 on C2 equatorial; C8 on C7 axial; N11 on C10 equatorial | 0.072
- 3: C1-C2-N3-O4 -172°; C2-N3-O4-H18 -124°; C7-C10-N11-N12 59°; C10-N11-N12-H26 82°; C1 on C2 axial; N3 on C2 equatorial; C8 on C7 axial; N11 on C10 equatorial | 0.096
- 4: C1-C2-N3-O4 54°; C2-N3-O4-H18 125°; C7-C10-N11-N12 72°; C10-N11-N12-H26 30°; C1 on C2 axial; N3 on C2 equatorial; C8 on C7 axial; N11 on C10 equatorial | 0.111
- 5: C1-C2-N3-O4 70°; C2-N3-O4-H18 -126°; C7-C10-N11-N12 167°; C10-N11-N12-H26 88°; C1 on C2 axial; N3 on C2 equatorial; C8 on C7 axial; N11 on C10 equatorial | 0.128

CC/N=C/C1CCC1

- 1: C1-C2-N3-C4 -120°; N3-C4-C5-C6 -129° | 0.000
- 2: C1-C2-N3-C4 -119°; N3-C4-C5-C6 -108° | 0.004
- 3: C1-C2-N3-C4 -121°; N3-C4-C5-C6 105° | 0.006
- 4: C1-C2-N3-C4 121°; N3-C4-C5-C6 106° | 0.015

C#CC/C=C\C(=O)Cc1ccc(C(F)(F)F)cc1

- 1: C2-C3-C4-C5 -174°; C4-C5-C6-O7 -6°; C5-C6-C8-C9 69°; C6-C8-C9-C10 61°; C11-C12-C13-F14 87° | 0.000
- 2: C2-C3-C4-C5 175°; C4-C5-C6-O7 4°; C5-C6-C8-C9 69°; C6-C8-C9-C10 67°; C11-C12-C13-F14 149° | 0.001
- 3: C2-C3-C4-C5 169°; C4-C5-C6-O7 7°; C5-C6-C8-C9 69°; C6-C8-C9-C10 64°; C11-C12-C13-F14 156° | 0.002
- 4: C2-C3-C4-C5 158°; C4-C5-C6-O7 14°; C5-C6-C8-C9 -73°; C6-C8-C9-C10 110°; C11-C12-C13-F14 91° | 0.002
- 5: C2-C3-C4-C5 166°; C4-C5-C6-O7 9°; C5-C6-C8-C9 73°; C6-C8-C9-C10 65°; C11-C12-C13-F14 26° | 0.004